Computed isomers of C10H20O2 (gas phase, 298.15 K, machine-learned potential, ±0.9 kJ/mol):

isomer: enthalpy above the lowest of these (kJ/mol)
- C=C(C)C[C@@H](O)[C@H](O)C(C)(C)C: 0
- C=C(C)C[C@@H](O)[C@@H](O)C(C)(C)C: 9